## Tautomeric equilibria (computed, gas phase, 298.15 K, ±1.5 kJ/mol)

tautomer A	tautomer B	ΔH (A to B) (kJ/mol)	ΔG (A to B) (kJ/mol)
OCC1=CCC(O)=N1	OCc1ccc(O)[nH]1	-11.0	-13.6
O=C1CC=C(CO)N1	OCc1ccc(O)[nH]1	34.9	33.7